Bond lengths and angles of COCC(C)(C)C(N)=O, calculated (gas phase, atoms numbered as in the SMILES, hydrogens last):

bond   length (Å)
C1-O2  1.412
O2-C3  1.418
C3-C4  1.525
C4-C5  1.532
C4-C6  1.526
C4-C7  1.536
C7-N8  1.356
C7=O9  1.218

angle     value (degrees)
C1-O2-C3  111.3
O2-C3-C4  111.7
C3-C4-C5  110.5
C3-C4-C6  107.4
C3-C4-C7  113.4
C5-C4-C6  109.8
C5-C4-C7  107.4
C6-C4-C7  108.3
C4-C7-N8  116.1
C4-C7-O9  121.5
N8-C7-O9  122.3